Isomers (calculated, gas phase, 298.15 K)

**C8H14S (±0.8 kJ/mol)**

isomer                  enthalpy above the lowest of these (kJ/mol)
CC[C@@H]1CCC=C[C@H]1S   1.2
CC[C@@H]1CCC=C[C@@H]1S  0.0

**C7H9BrO2 (±0.8 kJ/mol)**

isomer                   enthalpy above the lowest of these (kJ/mol)
C=C[C@@H](C=O)OC/C=C/Br  0.7
C=C[C@@H](C=O)OC/C=C\Br  0.0

**C8H16O4 (±2 kJ/mol)**

isomer                   enthalpy above the lowest of these (kJ/mol)
COCC(C[C@@H]1CO1)(OC)OC  248.1
COC(CCO)(C[C@@H]1CO1)OC  201.3
COC(CCO)(CC(C)=O)OC      95.3
COCC[C@@H](C)OC(=O)COC   79.7
COCC[C@@](O)(CC(C)=O)OC  67.1
CCC(CC(=O)OC)(OC)OC      43.5
COC[C@@H](CCCO)OC(C)=O   31.0
CC(C)COCOCCC(=O)O        0.0

**C6H6BrNS (±0.8 kJ/mol)**

isomer                    enthalpy above the lowest of these (kJ/mol)
Br[C@@H]1N[C@@H]1c1cccs1  5.4
Br[C@@H]1N[C@H]1c1cccs1   0.0